Electron affinities of radicals, computed (isolated molecules, 298.15 K, machine-learned potential, ±0.5 kcal/mol)

radical: anion | electron affinity (kcal/mol)
[NH]N1CCC(C(F)(F)F)C1: [NH-]N1CCC(C(F)(F)F)C1 | 11.9
CC(=O)NC1CCCC(C[NH])C1: CC(=O)NC1CCCC(C[NH-])C1 | 23.3
[CH2]C(=O)NC1CCCC(CN)C1: [CH2-]C(=O)NC1CCCC(CN)C1 | 37.4
[CH2]C(=O)Nc1ccc([N+](=O)[O-])o1: [CH2-]C(=O)Nc1ccc([N+](=O)[O-])o1 | 61.1
CSc1cccc2c1[N]C(c1ccccc1)=C2: CSc1cccc2cc(-c3ccccc3)[n-]c12 | 64.6
CC(=O)[N]C1CCCC(CN)C1: CC(=O)[N-]C1CCCC(CN)C1 | 65.0
[S]c1cc(Br)n[nH]1: [S-]c1cc(Br)n[nH]1 | 65.6
SC1=CC(Br)=N[N]1: Sc1cc(Br)n[n-]1 | 73.5
CC(=O)[N]c1ccc([N+](=O)[O-])o1: CC(=O)[N-]c1ccc([N+](=O)[O-])o1 | 76.6